Conformers of CC(=O)OCC(C)(C)C(N)=O, calculated (gas phase, atoms numbered as in the SMILES, hydrogens last, ±0.4 kJ/mol)

conformer: shape, ΔE (kJ/mol)
1: C1-C2-O4-C5 174°; C2-O4-C5-C6 118°; O4-C5-C6-C7 175°; C5-C6-C9-N10 -23°; C6-C9-N10-H23 20°; hydrogen bond N10-H···O3 2.02 Å, 0.0
2: C1-C2-O4-C5 -178°; C2-O4-C5-C6 103°; O4-C5-C6-C7 -174°; C5-C6-C9-N10 -25°; C6-C9-N10-H23 -173°, 3.4
3: C1-C2-O4-C5 179°; C2-O4-C5-C6 -169°; O4-C5-C6-C7 172°; C5-C6-C9-N10 33°; C6-C9-N10-H23 9°, 4.3
4: C1-C2-O4-C5 180°; C2-O4-C5-C6 102°; O4-C5-C6-C7 63°; C5-C6-C9-N10 66°; C6-C9-N10-H23 12°, 9.7
5: C1-C2-O4-C5 180°; C2-O4-C5-C6 -180°; O4-C5-C6-C7 -61°; C5-C6-C9-N10 -180°; C6-C9-N10-H23 -3°, 10.8